Enthalpies of isomers, calculated (gas phase, 298.15 K):

**C10H18O2 (±0.5 kcal/mol)**

| isomer | ΔH relative to the lowest isomer listed (kcal/mol) |
| --- | --- |
| CC#CC[C@H](O)[C@@H](O)C(C)(C)C | 51.0 |
| C1CC[C@H]2COCC[C@@H]2COC1 | 36.5 |
| C1CC[C@H]2CCOCO[C@@H]2CC1 | 31.1 |
| CC(C)[C@H]1CC[C@H](CCO)C1=O | 14.8 |
| C=C(C)C[C@H](OC(C)=O)C(C)C | 14.6 |
| CC(C)(C)C1(C(=O)O)CCCC1 | 0.0 |

**C17H28O3 (±0.3 kcal/mol)**

| isomer | ΔH relative to the lowest isomer listed (kcal/mol) |
| --- | --- |
| O=C(C[C@]1(CCO)CCCO1)[C@H]1CC[C@H]2CCC[C@H]2C1 | 1.4 |
| O=C(C[C@]1(CCO)CCCO1)[C@@H]1CC[C@H]2CCC[C@H]2C1 | 0.8 |
| O=C(C[C@]1(CCO)CCCO1)[C@H]1CC[C@@H]2CCC[C@@H]2C1 | 0.7 |
| O=C(C[C@]1(CCO)CCCO1)[C@H]1CC[C@H]2CCC[C@@H]2C1 | 0.0 |

**C10H9ClO3 (±0.6 kcal/mol)**

| isomer | ΔH relative to the lowest isomer listed (kcal/mol) |
| --- | --- |
| O=C(/C=C/Cl)OCOc1ccccc1 | 33.8 |
| CC(=O)O[C@H]1O[C@@H]1c1ccc(Cl)cc1 | 33.6 |
| O=C(CO)CC(=O)c1ccc(Cl)cc1 | 22.2 |
| COC(=O)C(=O)Cc1ccc(Cl)cc1 | 20.6 |
| O=C(/C=C/c1ccc(Cl)cc1)OCO | 18.5 |
| O=C(O)/C=C/[C@H](O)c1ccc(Cl)cc1 | 17.7 |
| O=C(CCl)CC(=O)Oc1ccccc1 | 17.6 |
| COC(=O)c1cccc(C(=O)CCl)c1 | 13.7 |
| COC(=O)CC(=O)c1ccc(Cl)cc1 | 13.5 |
| O=C1OC[C@H](O)[C@@H]1c1ccc(Cl)cc1 | 12.8 |
| CC(=O)c1cccc(C(=O)OCCl)c1 | 9.5 |
| O=C(O)CCC(=O)c1ccc(Cl)cc1 | 0.0 |

**C7H8O2S (±0.5 kcal/mol)**

| isomer | ΔH relative to the lowest isomer listed (kcal/mol) |
| --- | --- |
| C#C[C@H](C=O)/C=C/[S@](C)=O | 58.2 |
| c1csc(C2COOC2)c1 | 48.3 |
| C#C[C@H]1C[C@H](SC)C(=O)O1 | 15.0 |
| CC(=S)OCc1ccco1 | 1.3 |
| O=CCSCc1ccco1 | 0.0 |

**C4HFN4 (±0.4 kcal/mol)**

| isomer | ΔH relative to the lowest isomer listed (kcal/mol) |
| --- | --- |
| N#Cc1nnncc1F | 24.4 |
| N#Cc1nncnc1F | 1.3 |
| N#Cc1cnc(F)nn1 | 0.0 |

**C6H8O4 (±0.5 kcal/mol)**

| isomer | ΔH relative to the lowest isomer listed (kcal/mol) |
| --- | --- |
| COC(=O)[C@H]1CCOC1=O | 13.8 |
| CC(=O)O[C@H]1CCOC1=O | 11.7 |
| O=C(O)C[C@H]1CCOC1=O | 0.0 |

**C10H15ClO4 (±0.2 kcal/mol)**

| isomer | ΔH relative to the lowest isomer listed (kcal/mol) |
| --- | --- |
| CO[C@]12CCO[C@H](Cl)[C@@H]1C[C@@H](C(=O)O)C2 | 3.4 |
| CO[C@]12CCO[C@H](Cl)[C@@H]1C[C@H](C(=O)O)C2 | 2.8 |
| CO[C@]12CCO[C@H](Cl)[C@H]1C[C@@H](C(=O)O)C2 | 0.4 |
| CO[C@]12CCO[C@H](Cl)[C@H]1C[C@H](C(=O)O)C2 | 0.0 |

**C16H31NO2 (±0.8 kcal/mol)**

| isomer | ΔH relative to the lowest isomer listed (kcal/mol) |
| --- | --- |
| CO[C@H](CC1(CCO)CCCCC1)C1CCNCC1 | 13.7 |
| C[C@H]1CC[C@H](C[C@@H](CCO)[C@@H]2CCCCCN2)OC1 | 7.5 |
| CC(C)(C)[C@H]1C[C@H](C[C@H]2CCCO2)N[C@@H]1CCCO | 3.2 |
| CC[C@H]1CCC[C@@H](C(C)(C)C)[C@](NC)(C(=O)OC)C1 | 0.0 |